**Computed electron affinities of radicals (isolated molecules, 298.15 K, machine-learned potential, ±2 kJ/mol)**

radical	anion	electron affinity (kJ/mol)
CP(C)c1ccc([CH]C#N)o1	CP(C)c1ccc([CH-]C#N)o1	196.5
CS(=O)(=O)Oc1ccc([S])o1	CS(=O)(=O)Oc1ccc([S-])o1	249.6
CS(=O)(=O)c1ccc(C(=O)O[O])o1	CS(=O)(=O)c1ccc(C(=O)O[O-])o1	272.2
[CH2]S(=O)(=O)Oc1ccc(C2CC2)o1	[CH2-]S(=O)(=O)Oc1ccc(C2CC2)o1	277.9
[CH2]S(=O)(=O)c1ccc(C(=O)OO)o1	[CH2-]S(=O)(=O)c1ccc(C(=O)OO)o1	284.7
[CH2]S(=O)(=O)Oc1ccc(S)o1	[CH2-]S(=O)(=O)Oc1ccc(S)o1	298.0